# Calculated conformers (isolated molecules, atoms numbered as in the SMILES, hydrogens last, ±0.4 kJ/mol)

## C#CC/C=C\N[C@@H](C=C)c1ccccc1

conformer: shape, ΔE (kJ/mol)
1: C2-C3-C4-C5 -58°; C4-C5-N6-C7 162°; C5-N6-C7-C8 172°; N6-C7-C8-C9 124°; N6-C7-C10-C11 156°, 0.00
2: C2-C3-C4-C5 58°; C4-C5-N6-C7 -163°; C5-N6-C7-C8 68°; N6-C7-C8-C9 5°; N6-C7-C10-C11 88°, 2.07
3: C2-C3-C4-C5 -55°; C4-C5-N6-C7 156°; C5-N6-C7-C8 64°; N6-C7-C8-C9 -124°; N6-C7-C10-C11 143°, 2.70
4: C2-C3-C4-C5 -54°; C4-C5-N6-C7 162°; C5-N6-C7-C8 176°; N6-C7-C8-C9 -7°; N6-C7-C10-C11 152°, 2.76
5: C2-C3-C4-C5 -53°; C4-C5-N6-C7 158°; C5-N6-C7-C8 78°; N6-C7-C8-C9 9°; N6-C7-C10-C11 105°, 3.50

## O=C1N[C@@H](CCO)[C@@H]1C1CCC1

1: N3-C4-C5-C6 -72°; C4-C5-C6-O7 60°; C5-C6-O7-H19 68°; C4-C8-C9-C10 -162°, 0.00
2: N3-C4-C5-C6 -74°; C4-C5-C6-O7 60°; C5-C6-O7-H19 177°; C4-C8-C9-C10 61°, 0.95
3: N3-C4-C5-C6 -180°; C4-C5-C6-O7 -62°; C5-C6-O7-H19 -177°; C4-C8-C9-C10 -162°, 2.20
4: N3-C4-C5-C6 -74°; C4-C5-C6-O7 60°; C5-C6-O7-H19 177°; C4-C8-C9-C10 -178°, 3.10
5: N3-C4-C5-C6 172°; C4-C5-C6-O7 61°; C5-C6-O7-H19 70°; C4-C8-C9-C10 -57°, 4.09

## C=C[C@@H](OC(=O)CBr)C1CCC1

1: C1-C2-C3-O4 126°; C2-C3-O4-C5 -142°; C3-O4-C5-O6 5°; O4-C5-C7-Br8 80°; C2-C3-C9-C10 68°, 0.00
2: C1-C2-C3-O4 -3°; C2-C3-O4-C5 -138°; C3-O4-C5-O6 3°; O4-C5-C7-Br8 75°; C2-C3-C9-C10 -174°, 0.19
3: C1-C2-C3-O4 124°; C2-C3-O4-C5 -138°; C3-O4-C5-O6 3°; O4-C5-C7-Br8 75°; C2-C3-C9-C10 -65°, 0.27
4: C1-C2-C3-O4 119°; C2-C3-O4-C5 -84°; C3-O4-C5-O6 -6°; O4-C5-C7-Br8 -80°; C2-C3-C9-C10 173°, 0.28
5: C1-C2-C3-O4 1°; C2-C3-O4-C5 -132°; C3-O4-C5-O6 -4°; O4-C5-C7-Br8 -75°; C2-C3-C9-C10 -67°, 2.05

## OCc1csc(CNC/C=N/O)n1

1: H14-O1-C2-C3 49°; O1-C2-C3-C4 126°; S5-C6-C7-N8 -135°; C6-C7-N8-C9 63°; C7-N8-C9-C10 74°, 0.00
2: H14-O1-C2-C3 47°; O1-C2-C3-C4 123°; S5-C6-C7-N8 -140°; C6-C7-N8-C9 -167°; C7-N8-C9-C10 -74°, 4.85
3: H14-O1-C2-C3 180°; O1-C2-C3-C4 1°; S5-C6-C7-N8 133°; C6-C7-N8-C9 -61°; C7-N8-C9-C10 -173°, 5.01
4: H14-O1-C2-C3 47°; O1-C2-C3-C4 129°; S5-C6-C7-N8 86°; C6-C7-N8-C9 68°; C7-N8-C9-C10 79°, 5.82
5: H14-O1-C2-C3 -47°; O1-C2-C3-C4 -130°; S5-C6-C7-N8 112°; C6-C7-N8-C9 173°; C7-N8-C9-C10 178°, 6.18

## CC#CCO[SiH2]C#CC

1: C3-C4-O5-Si6 58°; C4-O5-Si6-C7 47°, 0.00
2: C3-C4-O5-Si6 -176°; C4-O5-Si6-C7 -57°, 4.63
3: C3-C4-O5-Si6 -52°; C4-O5-Si6-C7 -163°, 4.64
4: C3-C4-O5-Si6 -93°; C4-O5-Si6-C7 63°, 5.05
5: C3-C4-O5-Si6 179°; C4-O5-Si6-C7 -179°, 9.64

## CC#CC[C@@H](C=O)[N+](=O)[O-]

1: C3-C4-C5-C6 178°; C4-C5-C6-O7 -44°; C4-C5-N8-O9 121°, 0.00
2: C3-C4-C5-C6 178°; C4-C5-C6-O7 -46°; C4-C5-N8-O9 -61°, 0.03
3: C3-C4-C5-C6 -66°; C4-C5-C6-O7 -38°; C4-C5-N8-O9 72°, 3.77
4: C3-C4-C5-C6 62°; C4-C5-C6-O7 -116°; C4-C5-N8-O9 -63°, 4.49
5: C3-C4-C5-C6 75°; C4-C5-C6-O7 -1°; C4-C5-N8-O9 -16°, 4.56